Calculated geometry (isolated molecules, Å, at the energy minimum)

**CS/C=C(/Br)C1CC1, C6H9BrS**

17
CS/C=C(/Br)C1CC1 C6H9BrS
C 0.87 -0.80 0.07
H 1.24 2.50 -2.47
H -1.56 0.16 2.34
H -1.78 -0.37 0.61
H -0.20 1.67 -3.13
C 0.77 0.12 -0.89
C 0.17 2.31 -2.34
Br 1.99 -2.30 -0.25
H 0.88 -0.32 2.18
H 1.29 -0.01 -1.83
H -0.36 3.26 -2.37
C -1.23 -0.48 1.53
C -0.68 -1.83 1.85
C 0.25 -0.74 1.41
S -0.16 1.59 -0.72
H -0.64 -2.14 2.88
H -0.87 -2.63 1.14

Rotational constants (GHz): 1.569, 0.708, 0.502

**CS/C=C(\Br)C1CC1, C6H9BrS**

17
CS/C=C(\Br)C1CC1 C6H9BrS
C -1.27 -2.18 0.79
H -1.45 -3.23 0.94
C -0.08 -0.64 -0.88
H 1.87 3.04 -0.38
H 0.62 -2.59 -0.26
H -0.26 -0.53 1.88
H -2.14 -1.57 0.62
C -0.02 -1.77 0.06
H 0.73 0.84 0.35
H 0.86 4.16 -1.31
C 0.31 0.62 -0.63
C -0.13 -1.54 1.54
C 0.85 3.26 -0.70
S 0.21 1.94 -1.76
Br -0.78 -1.06 -2.59
H 0.21 3.41 0.16
H 0.48 -2.16 2.18

Rotational constants (GHz): 1.324, 0.857, 0.540